Calculated positions (Å), a relaxed molecule. Atoms in no particular order

atom,x (Å),y (Å),z (Å)
H1,1.476,-1.063,1.257
C2,0.744,-1.939,-0.664
H3,-0.532,3.700,0.939
O4,-0.872,-0.455,0.065
C5,1.761,-1.764,0.456
H6,0.024,-2.686,-0.322
O7,0.499,1.650,1.121
O8,2.804,-2.362,0.477
H9,-1.893,1.097,-0.861
O10,-1.157,3.067,0.566
H11,1.252,-2.292,-1.554
C12,0.022,-0.653,-0.918
C13,-1.523,0.798,0.118
C14,-0.584,1.857,0.654
S15,0.330,0.366,-2.143
H16,-2.353,0.678,0.810

Bonds of each atom but hydrogen, with their lengths:
C2: C5 1.523, H6 1.092, H11 1.084, C12 1.497
O4: C12 1.343, C13 1.413
C5: H1 1.102, C2 1.523, O8 1.202
O7: C14 1.197
O8: C5 1.202
O10: H3 0.965, C14 1.342
C12: C2 1.497, O4 1.343, S15 1.623
C13: O4 1.413, H9 1.088, C14 1.513, H16 1.087
C14: O7 1.197, O10 1.342, C13 1.513
S15: C12 1.623

Double bonds: C5=O8, O7=C14, C12=S15

SMILES: O=CCC(=S)OCC(=O)O

Atoms in the order of the SMILES: O8, C5, C2, C12, S15, O4, C13, C14, O7, O10